Calculated tautomeric equilibria (gas phase, 298.15 K, from a machine-learned potential, ±2 kJ/mol):

tautomer A: tautomer B | ΔH (A to B) (kJ/mol) | ΔG (A to B) (kJ/mol) | B at equilibrium (%)
O=C(O)c1cc(O)nc([N+](=O)[O-])n1: O=C1CC(C(=O)O)=NC([N+](=O)[O-])=N1 | 113 | 109 | <1
O=C(O)c1cc(O)nc([N+](=O)[O-])n1: O=C(O)c1cc(=O)nc([N+](=O)[O-])[nH]1 | 26 | 24 | <1
O=C(O)c1cc(O)nc([N+](=O)[O-])n1: O=C(O)c1cc(=O)[nH]c([N+](=O)[O-])n1 | 3 | 2 | 32
OB(O)Nc1ncc[nH]1: OB(O)N=c1[nH]cc[nH]1 | 30 | 31 | <1
NCc1cnc(C(N)=O)nc1: N=C(O)c1ncc(CN)cn1 | 44 | 47 | <1
Cc1cc(Cc2ccccc2)n[nH]1: Cc1cc(Cc2ccccc2)[nH]n1 | -1 | 0 | 46
CSC(NC(=O)c1ccccc1)C(C)=O: CSC(N=C(O)c1ccccc1)=C(C)O | 55 | 60 | <1
CSC(NC(=O)c1ccccc1)C(C)=O: C=C(O)C(NC(=O)c1ccccc1)SC | 52 | 58 | <1
CSC(NC(=O)c1ccccc1)C(C)=O: CSC(N=C(O)c1ccccc1)C(C)=O | 52 | 55 | <1
CSC(NC(=O)c1ccccc1)C(C)=O: CSC(NC(=O)c1ccccc1)=C(C)O | 31 | 34 | <1
C#CCC(=O)Nc1cccc(CN)c1: C#CC=C(O)Nc1cccc(CN)c1 | 70 | 71 | <1
C#CCC(=O)Nc1cccc(CN)c1: C#CCC(O)=Nc1cccc(CN)c1 | 56 | 57 | <1
CC#CCNC(=O)CCN: CC#CCNC(O)=CCN | 86 | 89 | <1
CC#CCNC(=O)CCN: CC#CCN=C(O)CCN | 51 | 54 | <1
C#CCC(=O)NCc1ccccc1: C#CC=C(O)NCc1ccccc1 | 70 | 71 | <1
C#CCC(=O)NCc1ccccc1: C#CCC(O)=NCc1ccccc1 | 69 | 71 | <1